Calculated bonds broken and formed (isolated molecules, 298.15 K, bond dissociation enthalpies in kJ/mol, machine-learned potential, ±2 kJ/mol):

CC(=O)NCC#CCC(=O)O + OO (hydrogen peroxide) → CC(=O)NCO + O=C(O)CC#CO: ΔH -198.2 kJ/mol
  broken: C-C in CC(=O)NCC#CCC(=O)O 493.0, O-O in OO (hydrogen peroxide) 209.5
  formed: C-O in CC(=O)NCO 389.3, C-O in O=C(O)CC#CO 511.4

NC(=O)CC1CCC1 + CCl (chloromethane) → CCC(N)=O + ClC1CCC1 (chlorocyclobutane): ΔH -12.9 kJ/mol
  broken: C-C in NC(=O)CC1CCC1 364.7, C-Cl in CCl (chloromethane) 349.7
  formed: C-C in CCC(N)=O 362.3, C-Cl in ClC1CCC1 (chlorocyclobutane) 365.0